Tautomers, computed (gas phase, 298.15 K, machine-learned potential, ±3 kJ/mol)

tautomer A: tautomer B; ΔH (A to B) (kJ/mol); ΔG (A to B) (kJ/mol)
NC1=CC([N+](=O)[O-])=CC(=Cc2ccccc2)N1: Nc1cc([N+](=O)[O-])cc(Cc2ccccc2)n1; -81.3; -80.3
N=c1cc([N+](=O)[O-])cc(Cc2ccccc2)[nH]1: Nc1cc([N+](=O)[O-])cc(Cc2ccccc2)n1; -54.6; -54.6
N=C1CC([N+](=O)[O-])=CC(=Cc2ccccc2)N1: Nc1cc([N+](=O)[O-])cc(Cc2ccccc2)n1; -79.3; -77.6
NC1=NC(=Cc2ccccc2)C=C([N+](=O)[O-])C1: Nc1cc([N+](=O)[O-])cc(Cc2ccccc2)n1; -62.4; -60.9
N#Cc1ccc(C=CC=CO)cc1: N#Cc1ccc(C=CCC=O)cc1; -10.8; -12.5
OC(Oc1nnsn1)=C1CC(S)NCS1: O=C(Oc1nnsn1)C1CC(S)NCS1; -78.2; -79.0